Distorted molecules, computed positions (pm) and forces (nN, ±0.014). Atoms in the order of the SMILES, hydrogens last

Nc1ccc(COC(=O)/C=C\CC(=O)O)cc1

Energy above the relaxed shape: 383 zJ

30
positions, forces
N -357.6 -315.1 -72.4 9.308 -1.055 5.973
C -219.9 -258.0 -90.6 -3.474 -5.361 1.709
C -107.9 -327.9 -36.6 -13.428 -5.356 2.023
C 7.0 -277.6 -41.8 14.156 0.664 1.930
C 33.0 -158.9 -104.4 1.630 5.711 -4.176
C 176.2 -101.4 -124.6 -4.849 0.705 4.800
O 212.9 -37.8 7.2 0.371 0.693 -2.157
C 168.1 87.7 24.9 -3.120 -0.656 -0.631
O 94.1 147.6 -54.6 2.320 -1.440 0.884
C 201.8 133.1 160.4 5.405 -2.245 -0.244
C 144.7 228.4 230.5 -3.714 -0.944 -6.505
C 21.0 295.0 185.0 -6.116 0.203 2.876
C 39.1 427.9 113.7 2.132 -2.275 2.309
O 34.8 532.4 172.1 -0.535 0.745 -1.134
O 85.7 409.1 -8.0 0.242 8.168 -0.196
C -72.5 -86.4 -166.2 0.357 -6.564 3.214
C -198.5 -145.2 -160.7 -1.380 2.366 -1.007
H -354.8 -413.3 -39.4 -0.339 1.976 -1.210
H -416.1 -294.0 -141.5 -4.508 1.070 -5.312
H -129.3 -421.9 19.1 0.419 1.122 -0.915
H 96.0 -336.8 5.7 -2.550 2.022 -1.533
H 180.5 -27.6 -199.7 -0.056 1.179 -1.250
H 243.6 -178.1 -138.8 2.600 -2.231 -0.206
H 298.1 85.7 197.2 -2.275 0.840 -0.420
H 180.3 255.1 318.2 2.744 1.868 6.362
H -43.7 315.7 280.7 1.882 -0.279 -2.778
H -46.0 231.9 120.3 1.590 0.456 0.933
H 85.4 324.4 -40.9 -0.410 -5.947 -1.067
H -62.6 -3.4 -222.8 1.318 4.149 -2.270
H -284.7 -100.4 -209.0 0.279 0.412 -0.002

Bond to hydrogen, length, relaxed length, force on H away from its neighbour:
N1–H18 103.6 100.5 -2.267
N1–H19 93.0 100.7 7.028
C3–H20 111.3 108.1 -1.486
C4–H21 117.0 108.2 -3.586
C6–H22 105.4 108.6 1.714
C6–H23 103.1 108.6 3.388
C10–H24 113.5 108.0 -2.418
C11–H25 98.3 108.2 7.174
C12–H26 117.4 108.5 -3.352
C12–H27 112.5 108.9 -1.739
O15–H28 90.9 97.7 5.931
C16–H29 100.9 108.0 4.813
C17–H30 108.5 108.3 -0.051

C[C@H](C=[N+]=[N-])CC[N+](=O)[O-]

Energy above the relaxed shape: 294 zJ

19
positions, forces
C -33.4 189.6 -107.0 -2.422 -2.513 -0.588
C -4.0 46.1 -63.5 -2.603 -0.360 0.481
C -111.6 -53.9 -104.1 -0.377 -0.538 -3.630
N -228.5 -36.6 -42.8 3.369 -2.562 -2.614
N -322.0 -46.6 19.9 -2.007 0.792 1.105
C 17.2 34.0 83.8 9.345 1.218 -1.090
C 64.6 -102.4 132.2 -6.487 -1.515 -1.323
N 184.5 -148.0 63.3 -1.237 4.828 6.864
O 278.3 -79.1 98.5 3.223 0.656 -1.572
O 183.5 -249.3 6.8 0.802 -5.767 -4.729
H 49.4 253.5 -96.7 1.428 1.584 1.702
H -40.4 185.1 -216.8 -1.562 0.335 0.548
H -127.7 216.5 -49.3 1.922 0.676 -1.940
H 82.5 11.4 -106.7 3.352 -1.054 -2.329
H -104.0 -115.0 -210.0 -1.203 2.814 4.882
H -69.4 57.1 128.8 -4.519 1.868 3.654
H 111.6 107.9 110.7 -4.316 -2.286 -0.467
H -16.0 -183.5 122.9 1.756 1.855 -0.647
H 79.1 -94.8 236.3 1.535 -0.028 1.688

Bond to hydrogen, length, relaxed length, force on H away from its neighbour:
C1–H11 105.1 109.0 2.255
C1–H12 110.1 108.8 -0.461
C1–H13 113.8 109.1 -2.417
C2–H14 102.7 109.3 4.158
C3–H15 122.5 107.6 -5.699
C6–H16 100.3 109.3 5.972
C6–H17 122.9 109.0 -4.793
C7–H18 114.7 108.3 -2.493
C7–H19 105.4 108.7 1.877

C#CC/C=C/C(=C)B(O)O

Energy above the relaxed shape: 672 zJ

19
positions, forces
C -84.4 -322.1 205.5 10.613 6.053 -15.879
C -13.7 -283.7 97.3 -12.956 -7.411 19.237
C 58.5 -241.7 -5.2 9.360 -2.022 -11.735
C 60.9 -100.5 -38.9 -0.529 6.902 -0.680
C 1.0 -2.5 32.0 -3.605 -0.754 3.507
C -23.4 141.2 17.1 9.884 -5.816 -15.536
C -87.7 220.1 85.4 -6.429 6.886 15.044
B 31.5 209.7 -133.6 -3.885 -7.487 -1.046
O 9.0 141.7 -262.5 -2.118 -3.932 5.903
O 89.4 324.7 -138.9 2.690 4.746 1.497
H -139.7 -358.3 280.6 -2.640 -1.681 3.609
H 38.7 -306.1 -111.5 0.077 2.432 4.233
H 174.8 -269.8 2.4 -3.471 0.417 0.469
H 115.5 -51.1 -121.3 0.317 -2.368 -0.047
H -63.7 -27.0 116.9 0.618 -1.517 0.271
H -113.1 182.8 202.3 0.068 1.540 -4.798
H -95.7 330.4 76.9 -0.220 -1.567 -0.690
H -37.5 46.1 -238.3 2.807 6.159 -1.542
H 112.1 360.0 -50.0 -0.580 -0.581 -1.820

Bond to hydrogen, length, relaxed length, force on H away from its neighbour:
C1–H11 100.0 106.2 4.777
C3–H12 125.9 109.3 -4.832
C3–H13 119.9 109.3 -3.435
C4–H14 110.5 108.5 -0.867
C5–H15 109.5 108.6 0.184
C7–H16 125.3 108.4 -4.948
C7–H17 110.9 108.3 -1.490
O9–H18 109.0 95.8 -6.940
O10–H19 98.3 95.6 -1.988

O=C=C(Cc1ccc(Cl)cc1)c1cccs1

Energy above the relaxed shape: 265 zJ

25
positions, forces
O 236.5 211.1 -278.3 1.028 1.720 -0.787
C 188.3 132.8 -209.0 0.230 1.185 -2.280
C 134.5 37.0 -142.9 3.163 -1.473 5.915
C 6.6 -20.8 -177.6 -3.273 -2.992 -0.348
C -110.2 3.0 -76.2 0.135 -0.514 -2.472
C -118.0 123.1 -12.6 1.734 4.590 2.802
C -220.8 158.4 78.2 0.301 -6.593 -3.923
C -319.0 57.5 89.8 -1.958 4.630 3.034
Cl -455.8 96.5 197.9 0.825 -0.456 -0.538
C -324.4 -59.2 21.1 1.935 -0.942 -0.994
C -218.2 -85.6 -61.8 2.802 -1.036 -1.985
C 212.8 -1.9 -15.4 -13.045 -6.856 -2.196
C 157.0 -104.1 75.0 -2.046 1.718 -4.016
C 243.2 -126.8 179.8 -0.182 -3.827 3.858
C 360.0 -58.7 173.3 -0.795 1.887 -2.489
S 351.8 42.5 33.5 9.895 3.487 2.990
H -19.4 11.6 -279.2 -0.488 0.477 0.500
H 17.3 -130.7 -193.1 0.027 0.802 0.628
H -33.5 198.2 -19.7 -1.579 -1.664 -0.317
H -220.2 247.8 128.9 -0.393 2.668 1.742
H -396.2 -135.4 33.1 -1.609 -0.420 0.510
H -209.3 -178.3 -119.7 -0.645 0.298 0.580
H 59.1 -158.9 57.2 2.375 1.641 0.481
H 224.0 -201.9 263.1 0.245 1.788 -2.046
H 446.0 -53.3 232.5 1.319 -0.124 1.351

Bond to hydrogen, length, relaxed length, force on H away from its neighbour:
C4–H17 109.8 109.3 -0.206
C4–H18 111.5 109.3 -0.875
C6–H19 113.3 108.1 -2.261
C7–H20 102.8 108.0 3.178
C10–H21 105.4 108.0 1.458
C11–H22 109.7 108.4 -0.611
C13–H23 113.6 107.9 -2.914
C14–H24 113.8 107.9 -2.719
C15–H25 104.5 107.6 1.844

CO[C@@H]1CC[C@H](C(F)F)CC1

Energy above the relaxed shape: 1588 zJ

25
positions, forces
C -78.2 271.9 -109.6 10.316 9.679 9.470
O 29.7 204.3 -65.0 0.968 -7.101 -0.946
C 15.4 71.6 -132.7 3.913 0.153 -2.758
C -105.8 -13.9 -99.8 -3.467 23.633 2.319
C -117.4 -38.9 29.7 -0.755 -10.203 23.076
C 2.7 -143.1 81.9 3.985 12.504 -2.165
C 25.0 -185.7 213.5 2.868 6.741 9.376
F -72.1 -251.8 261.2 -6.596 -5.809 1.637
F 138.3 -257.7 251.0 -0.494 0.813 -2.482
C 131.2 -67.9 34.4 8.284 0.037 6.667
C 139.2 -20.4 -100.0 -1.709 1.678 -8.250
H -40.1 393.8 -31.3 -2.489 -4.066 -3.694
H -159.9 254.2 -65.5 -10.185 -2.797 4.484
H -76.0 305.7 -199.6 -0.034 2.515 -9.505
H 20.9 103.3 -242.1 -0.653 -1.392 1.715
H -111.1 -78.1 -161.6 -1.658 -14.066 -12.490
H -206.6 64.5 -107.2 3.633 -3.407 -1.507
H -107.7 43.6 130.6 -1.101 -2.731 -5.993
H -204.0 -124.3 66.9 2.126 4.883 -2.222
H 12.4 -216.5 25.6 -0.865 -11.614 -8.628
H 20.9 -95.3 287.7 1.732 -1.078 -2.312
H 245.7 -117.5 33.4 -4.972 -0.110 1.701
H 151.6 12.0 113.7 -0.696 -0.719 -1.975
H 150.5 -112.3 -174.6 -1.946 2.384 1.997
H 227.5 32.3 -143.1 -0.206 0.071 2.486

Bond to hydrogen, length, relaxed length, force on H away from its neighbour:
C1–H12 149.8 108.7 -5.872
C1–H13 94.5 109.3 11.420
C1–H14 96.2 109.4 9.779
C3–H15 114.0 109.8 -2.064
C4–H16 89.3 109.3 18.861
C4–H17 127.9 109.0 -4.864
C5–H18 130.7 109.4 -6.432
C5–H19 127.2 108.9 -5.376
C6–H20 93.0 109.6 14.297
C7–H21 117.0 109.1 -2.359
C10–H22 124.8 108.8 -4.532
C10–H23 114.4 109.3 -1.995
C11–H24 118.9 109.2 -3.280
C11–H25 111.5 108.9 -1.091

CC(=O)O[C@H](CCO)c1ccco1

Energy above the relaxed shape: 86 zJ

25
positions, forces
C 279.1 -137.2 -93.1 -1.809 0.078 -5.224
C 196.7 -41.8 -12.0 -0.184 -0.068 -0.406
O 238.4 54.0 47.4 0.083 0.007 0.027
O 66.3 -78.1 -13.3 -0.012 -0.005 0.051
C -24.3 9.2 60.1 -0.002 0.016 0.018
C -145.3 -74.0 98.7 0.016 -0.013 -0.025
C -109.6 -200.3 175.7 -0.007 0.010 0.019
O -65.2 -305.7 92.2 -0.026 -0.004 0.020
C -58.3 128.1 -21.9 0.018 0.024 -0.011
C -13.6 256.3 -20.9 0.000 -0.026 0.006
C -83.1 323.9 -126.2 -0.008 -0.045 0.008
C -164.0 231.2 -182.9 0.026 0.000 0.010
O -150.7 111.1 -120.9 -0.026 0.003 -0.009
H 267.6 -238.1 -54.1 -0.110 -0.063 -0.289
H 236.9 -137.2 -216.7 2.074 0.009 6.111
H 383.2 -107.4 -89.0 -0.044 0.035 -0.283
H 28.8 43.5 148.7 -0.017 0.006 0.000
H -202.1 -100.9 9.7 0.002 -0.003 0.006
H -209.0 -10.4 160.4 -0.010 0.006 0.003
H -34.4 -177.2 252.2 0.001 -0.004 0.002
H -197.9 -238.0 227.0 0.013 -0.005 -0.010
H 0.0 -268.0 32.7 0.020 0.006 -0.020
H 61.2 295.8 45.5 -0.006 0.000 -0.008
H -73.8 426.8 -155.5 0.003 0.037 -0.007
H -234.1 234.4 -264.3 0.002 -0.001 0.010

Bond to hydrogen, length, relaxed length, force on H away from its neighbour:
C1–H14 108.8 108.8 -0.034
C1–H15 130.6 108.8 -6.453
C1–H16 108.4 108.4 -0.043
C5–H17 108.8 108.8 -0.006
C6–H18 109.0 109.0 -0.005
C6–H19 109.1 109.1 0.011
C7–H20 109.7 109.7 0.001
C7–H21 108.9 108.9 -0.014
O8–H22 96.0 96.0 0.028
C10–H23 107.5 107.5 -0.009
C11–H24 107.4 107.4 0.038
C12–H25 107.5 107.5 -0.009

Cl/C=C/C=C/C=C\c1ccncc1

Energy above the relaxed shape: 286 zJ

23
positions, forces
Cl 391.6 436.6 150.0 -1.034 0.181 -0.381
C 238.8 402.7 70.4 1.367 1.025 -0.735
C 196.0 275.0 63.7 -3.079 9.184 -3.737
C 76.6 251.5 -5.1 -6.020 -2.082 -1.411
C 12.5 128.5 0.6 1.851 1.545 -1.000
C -111.5 97.7 -63.3 -1.171 -1.230 -1.166
C -170.0 -26.3 -82.2 2.494 2.611 0.156
C -115.8 -158.3 -44.8 -0.518 2.692 0.342
C 15.8 -196.3 -52.8 1.655 10.717 -5.225
C 58.6 -312.7 -10.7 8.307 -1.826 -1.027
N -16.8 -396.4 40.4 -10.243 -7.862 4.508
C -157.7 -370.1 51.4 5.926 0.181 0.455
C -202.5 -245.6 14.6 0.021 -4.129 0.726
H 194.8 489.8 14.8 0.698 -1.723 1.359
H 246.5 206.8 109.7 4.371 -6.774 4.149
H 15.8 334.0 -55.5 2.051 -1.476 1.256
H 67.9 46.2 40.1 0.353 -0.558 0.967
H -161.2 184.1 -108.2 -0.248 -0.463 0.357
H -263.2 -23.4 -134.1 -0.900 -0.421 -0.229
H 87.2 -116.8 -100.3 -1.950 -2.854 1.357
H 166.3 -347.5 -18.9 -1.819 1.419 0.026
H -219.7 -443.4 103.9 0.718 0.301 -0.643
H -302.4 -230.1 37.3 -2.827 1.537 -0.106

Bond to hydrogen, length, relaxed length, force on H away from its neighbour:
C2–H14 112.3 107.9 -2.282
C3–H15 96.5 108.3 9.050
C4–H16 114.2 108.5 -2.712
C5–H17 106.8 108.3 0.971
C6–H18 109.3 108.4 -0.400
C7–H19 106.7 108.3 0.886
C9–H20 116.9 108.0 -3.682
C10–H21 113.5 108.2 -2.163
C12–H22 109.4 108.3 -0.917
C13–H23 103.6 108.3 2.932

C=C/C=C(/C(=O)Br)[Si](C)(C)C

Energy above the relaxed shape: 43 zJ

24
positions, forces
C 116.8 -69.9 336.6 -2.424 -3.480 -0.504
C 76.2 -38.6 211.2 1.107 0.130 2.410
C -25.7 -114.4 143.3 0.195 0.070 -0.965
C -69.9 -86.2 17.8 0.647 0.382 0.982
C -185.6 -157.5 -31.0 -0.940 -1.783 -0.040
O -273.1 -119.7 -100.5 -0.228 0.489 -0.300
Br -198.4 -353.1 25.8 0.156 0.418 -0.016
Si -4.9 51.3 -94.4 0.240 0.531 -0.861
C -46.7 217.7 -21.0 -1.716 1.485 -0.293
C 180.4 32.8 -114.3 -0.586 -2.801 3.364
C -79.7 33.6 -265.7 1.091 1.255 0.204
H 189.7 -17.4 391.9 1.004 0.997 0.412
H 75.2 -163.0 386.1 0.717 2.040 -0.917
H 123.9 48.8 169.7 -0.446 0.098 -0.775
H -67.6 -199.5 197.0 0.051 0.368 -0.066
H -9.4 232.3 80.3 0.089 -0.249 0.086
H -159.0 232.7 -15.4 1.949 -0.334 -0.208
H -5.7 302.4 -81.0 -0.448 -1.062 0.396
H 231.9 43.8 -15.6 -0.434 0.093 -1.335
H 202.3 -70.8 -146.9 -0.043 0.900 -0.086
H 218.7 102.4 -182.2 1.035 1.618 -1.715
H -29.9 106.4 -332.5 -0.133 -0.502 0.461
H -184.5 58.2 -266.5 -0.668 -0.262 -0.047
H -62.0 -65.1 -306.1 -0.214 -0.401 -0.188

Bond to hydrogen, length, relaxed length, force on H away from its neighbour:
C1–H12 105.5 107.8 1.406
C1–H13 113.4 108.2 -2.339
C2–H14 107.9 108.1 0.180
C3–H15 109.0 108.5 -0.339
C9–H16 108.9 108.9 0.077
C9–H17 113.4 109.1 -1.984
C9–H18 111.6 109.2 -1.183
C10–H19 111.9 108.9 -1.368
C10–H20 110.8 109.1 -0.825
C10–H21 104.5 109.0 2.571
C11–H22 110.6 109.2 -0.668
C11–H23 107.7 108.7 0.591
C11–H24 108.1 109.1 0.401